**Bond lengths and angles (computed, isolated molecules, atoms numbered as in the SMILES, hydrogens last)**

**C=C[C@@H](C#N)C[C@@H]([SiH3])C=C**

bond: length (Å)
C1=C2: 1.330
C2-C3: 1.505
C3-C4: 1.465
C4#N5: 1.156
C3-C6: 1.541
C6-C7: 1.533
C7-Si8: 1.884
C7-C9: 1.498
C9=C10: 1.334

angle: value (degrees)
C1-C2-C3: 125.7
C2-C3-C4: 112.0
C2-C3-C6: 111.2
C4-C3-C6: 109.7
C3-C4-N5: 178.4
C3-C6-C7: 113.1
C6-C7-Si8: 110.6
C6-C7-C9: 111.7
Si8-C7-C9: 109.9
C7-C9-C10: 124.9

**C=C[C@@H]([SiH3])C[C@H](C=C)C(=O)OC**

bond: length (Å)
C1=C2: 1.334
C2-C3: 1.497
C3-Si4: 1.884
C3-C5: 1.535
C5-C6: 1.531
C6-C7: 1.503
C7=C8: 1.331
C6-C9: 1.514
C9=O10: 1.206
C9-O11: 1.340
O11-C12: 1.432

angle: value (degrees)
C1-C2-C3: 125.3
C2-C3-Si4: 109.2
C2-C3-C5: 112.1
Si4-C3-C5: 110.4
C3-C5-C6: 113.2
C5-C6-C7: 110.9
C5-C6-C9: 109.8
C7-C6-C9: 108.2
C6-C7-C8: 123.8
C6-C9-O10: 124.7
C6-C9-O11: 111.8
O10-C9-O11: 123.6
C9-O11-C12: 114.4

**C=C[C@@H]([SiH3])C[C@@H](C=C)C(C)=O**

bond: length (Å)
C1=C2: 1.334
C2-C3: 1.497
C3-Si4: 1.883
C3-C5: 1.535
C5-C6: 1.530
C6-C7: 1.503
C7=C8: 1.332
C6-C9: 1.526
C9-C10: 1.505
C9=O11: 1.211

angle: value (degrees)
C1-C2-C3: 125.3
C2-C3-Si4: 109.4
C2-C3-C5: 111.8
Si4-C3-C5: 110.5
C3-C5-C6: 112.4
C5-C6-C7: 111.2
C5-C6-C9: 111.2
C7-C6-C9: 108.0
C6-C7-C8: 124.6
C6-C9-C10: 116.2
C6-C9-O11: 121.5
C10-C9-O11: 122.3

**C=C[C@@H]([SiH3])C[C@@H](C=C)C(C)C**

bond: length (Å)
C1=C2: 1.334
C2-C3: 1.497
C3-Si4: 1.881
C3-C5: 1.536
C5-C6: 1.534
C6-C7: 1.499
C7=C8: 1.333
C6-C9: 1.542
C9-C10: 1.525
C9-C11: 1.524

angle: value (degrees)
C1-C2-C3: 125.3
C2-C3-Si4: 109.4
C2-C3-C5: 111.9
Si4-C3-C5: 110.7
C3-C5-C6: 113.1
C5-C6-C7: 110.0
C5-C6-C9: 111.7
C7-C6-C9: 112.8
C6-C7-C8: 124.6
C6-C9-C10: 113.6
C6-C9-C11: 110.9
C10-C9-C11: 110.3

**C=C[C@@H]([SiH3])C[C@@H](C=C)C(F)(F)F**

bond: length (Å)
C1=C2: 1.335
C2-C3: 1.500
C3-Si4: 1.886
C3-C5: 1.529
C5-C6: 1.537
C6-C7: 1.499
C7=C8: 1.331
C6-C9: 1.512
C9-F10: 1.341
C9-F11: 1.341
C9-F12: 1.336

angle: value (degrees)
C1-C2-C3: 126.5
C2-C3-Si4: 108.1
C2-C3-C5: 115.0
Si4-C3-C5: 110.2
C3-C5-C6: 112.5
C5-C6-C7: 111.5
C5-C6-C9: 110.0
C7-C6-C9: 110.4
C6-C7-C8: 123.5
C6-C9-F10: 112.1
C6-C9-F11: 111.4
C6-C9-F12: 112.0
F10-C9-F11: 107.0
F10-C9-F12: 107.1

**C=C[C@@H]([SiH3])C[C@H](C=C)C(F)(F)F**

bond: length (Å)
C1=C2: 1.334
C2-C3: 1.501
C3-Si4: 1.889
C3-C5: 1.529
C5-C6: 1.534
C6-C7: 1.500
C7=C8: 1.331
C6-C9: 1.516
C9-F10: 1.336
C9-F11: 1.341
C9-F12: 1.340

angle: value (degrees)
C1-C2-C3: 126.2
C2-C3-Si4: 107.1
C2-C3-C5: 113.2
Si4-C3-C5: 113.0
C3-C5-C6: 113.2
C5-C6-C7: 112.0
C5-C6-C9: 109.8
C7-C6-C9: 110.2
C6-C7-C8: 123.7
C6-C9-F10: 111.7
C6-C9-F11: 112.0
C6-C9-F12: 111.5
F10-C9-F11: 107.2
F10-C9-F12: 107.0